Car of single atoms of H and N, H22N4, calculated:

Start (Å):
H (-3.06, 0.02, 0.08); H (-2.14, 0.04, -0.04); H (-1.34, 0.04, -0.07); H (-0.38, -0.01, -0.04); H (0.49, 0.06, -0.08); H (1.54, -0.10, 0.01); H (2.32, -0.04, -0.04); H (3.04, 0.15, -0.02); H (2.99, 1.05, 0.03); H (2.28, 1.20, -0.06); H (1.40, 1.35, 0.05); H (1.04, 2.02, 0.06); H (0.25, 2.41, 0.10); H (-0.58, 2.55, -0.06); H (-1.45, 2.19, -0.02); H (-1.74, 1.45, 0.06); H (-2.46, 1.22, -0.03); H (-3.06, 0.95, 0.08); N (-1.02, -0.86, 0.00); N (-2.84, -0.90, -0.01); N (-2.29, -1.74, 0.00); N (-1.44, -1.66, 0.10); H (2.66, -0.93, -0.03); H (1.13, -0.91, -0.05); H (1.43, -1.63, -0.04); H (2.30, -1.70, -0.04)

Relaxed: H4N4 and 9 H2
Energy released: 1571 kcal/mol, ±2%

---

Tree of single atoms of H and N, H8N4:

Start (Å):
H 0.04 0.05 0.09
H 0.07 1.07 -0.06
H -0.01 2.17 -0.05
H -0.04 3.18 -0.10
H 0.06 4.31 -0.03
N 0.10 5.44 -0.01
H -2.27 2.47 -0.09
N -1.11 1.95 0.06
N 1.14 1.90 0.11
H 2.39 2.39 0.07
H -1.57 4.14 -0.01
N 1.56 4.32 0.06

Relaxed: H3N3, H3N and H2 (hydrogen)
Energy released: 2242 kJ/mol, ±2%